Calculated bond dissociation enthalpy by substituent (isolated molecules, 298.15 K, machine-learned potential, ±2 kJ/mol):

{"substituent": "4-pyridyl", "molecule": "CCN(C=O)Cc1ccncc1", "product": "CC[N]C=O + [CH2]c1ccncc1", "bond_dissociation_enthalpy_kj_per_mol": 344}
{"substituent": "formyl", "molecule": "CCN(C=O)CC=O", "product": "CC[N]C=O + [CH2]C=O", "bond_dissociation_enthalpy_kj_per_mol": 358}
{"substituent": "methoxycarbonyl", "molecule": "CCN(C=O)CC(=O)OC", "product": "CC[N]C=O + [CH2]C(=O)OC", "bond_dissociation_enthalpy_kj_per_mol": 371}
{"substituent": "H", "molecule": "CCN(C)C=O", "product": "CC[N]C=O + [CH3]", "bond_dissociation_enthalpy_kj_per_mol": 387}
{"substituent": "cyclobutyl", "molecule": "CCN(C=O)CC1CCC1", "product": "CC[N]C=O + [CH2]C1CCC1", "bond_dissociation_enthalpy_kj_per_mol": 389}
{"substituent": "trifluoromethoxy", "molecule": "CCN(C=O)COC(F)(F)F", "product": "CC[N]C=O + [CH2]OC(F)(F)F", "bond_dissociation_enthalpy_kj_per_mol": 400}

{"substituent": "dimethylamino", "molecule": "CN(C)c1ccc2ccc(CN)nc2c1", "product": "CN(C)c1[c]cc2ccc(CN)nc2c1 + [H]", "bond_dissociation_enthalpy_kj_per_mol": 465}
{"substituent": "tert-butyl", "molecule": "CC(C)(C)c1ccc2ccc(CN)nc2c1", "product": "CC(C)(C)c1[c]cc2ccc(CN)nc2c1 + [H]", "bond_dissociation_enthalpy_kj_per_mol": 467}
{"substituent": "carbamoyl", "molecule": "NCc1ccc2ccc(C(N)=O)cc2n1", "product": "NCc1ccc2c[c]c(C(N)=O)cc2n1 + [H]", "bond_dissociation_enthalpy_kj_per_mol": 469}
{"substituent": "isopropyl", "molecule": "CC(C)c1ccc2ccc(CN)nc2c1", "product": "CC(C)c1[c]cc2ccc(CN)nc2c1 + [H]", "bond_dissociation_enthalpy_kj_per_mol": 470}
{"substituent": "cyclopropyl", "molecule": "NCc1ccc2ccc(C3CC3)cc2n1", "product": "NCc1ccc2c[c]c(C3CC3)cc2n1 + [H]", "bond_dissociation_enthalpy_kj_per_mol": 470}
{"substituent": "vinyl", "molecule": "C=Cc1ccc2ccc(CN)nc2c1", "product": "C=Cc1[c]cc2ccc(CN)nc2c1 + [H]", "bond_dissociation_enthalpy_kj_per_mol": 470}
{"substituent": "phenyl", "molecule": "NCc1ccc2ccc(-c3ccccc3)cc2n1", "product": "NCc1ccc2c[c]c(-c3ccccc3)cc2n1 + [H]", "bond_dissociation_enthalpy_kj_per_mol": 472}
{"substituent": "ethyl", "molecule": "CCc1ccc2ccc(CN)nc2c1", "product": "CCc1[c]cc2ccc(CN)nc2c1 + [H]", "bond_dissociation_enthalpy_kj_per_mol": 472}
{"substituent": "methyl", "molecule": "Cc1ccc2ccc(CN)nc2c1", "product": "Cc1[c]cc2ccc(CN)nc2c1 + [H]", "bond_dissociation_enthalpy_kj_per_mol": 472}
{"substituent": "aminomethyl", "molecule": "NCc1ccc2ccc(CN)nc2c1", "product": "NCc1[c]cc2ccc(CN)nc2c1 + [H]", "bond_dissociation_enthalpy_kj_per_mol": 473}
{"substituent": "H", "molecule": "NCc1ccc2ccccc2n1", "product": "NCc1ccc2c[c]ccc2n1 + [H]", "bond_dissociation_enthalpy_kj_per_mol": 473}
{"substituent": "mercapto", "molecule": "NCc1ccc2ccc(S)cc2n1", "product": "NCc1ccc2c[c]c(S)cc2n1 + [H]", "bond_dissociation_enthalpy_kj_per_mol": 474}
{"substituent": "acetyl", "molecule": "CC(=O)c1ccc2ccc(CN)nc2c1", "product": "CC(=O)c1[c]cc2ccc(CN)nc2c1 + [H]", "bond_dissociation_enthalpy_kj_per_mol": 474}
{"substituent": "amino", "molecule": "NCc1ccc2ccc(N)cc2n1", "product": "NCc1ccc2c[c]c(N)cc2n1 + [H]", "bond_dissociation_enthalpy_kj_per_mol": 475}
{"substituent": "acetamido", "molecule": "CC(=O)Nc1ccc2ccc(CN)nc2c1", "product": "CC(=O)Nc1[c]cc2ccc(CN)nc2c1 + [H]", "bond_dissociation_enthalpy_kj_per_mol": 475}
{"substituent": "methylthio", "molecule": "CSc1ccc2ccc(CN)nc2c1", "product": "CSc1[c]cc2ccc(CN)nc2c1 + [H]", "bond_dissociation_enthalpy_kj_per_mol": 476}
{"substituent": "hydroxymethyl", "molecule": "NCc1ccc2ccc(CO)cc2n1", "product": "NCc1ccc2c[c]c(CO)cc2n1 + [H]", "bond_dissociation_enthalpy_kj_per_mol": 477}
{"substituent": "acetoxy", "molecule": "CC(=O)Oc1ccc2ccc(CN)nc2c1", "product": "CC(=O)Oc1[c]cc2ccc(CN)nc2c1 + [H]", "bond_dissociation_enthalpy_kj_per_mol": 478}
{"substituent": "hydroxy", "molecule": "NCc1ccc2ccc(O)cc2n1", "product": "NCc1ccc2c[c]c(O)cc2n1 + [H]", "bond_dissociation_enthalpy_kj_per_mol": 478}
{"substituent": "ethynyl", "molecule": "C#Cc1ccc2ccc(CN)nc2c1", "product": "C#Cc1[c]cc2ccc(CN)nc2c1 + [H]", "bond_dissociation_enthalpy_kj_per_mol": 478}
{"substituent": "bromo", "molecule": "NCc1ccc2ccc(Br)cc2n1", "product": "NCc1ccc2c[c]c(Br)cc2n1 + [H]", "bond_dissociation_enthalpy_kj_per_mol": 479}
{"substituent": "methoxycarbonyl", "molecule": "COC(=O)c1ccc2ccc(CN)nc2c1", "product": "COC(=O)c1[c]cc2ccc(CN)nc2c1 + [H]", "bond_dissociation_enthalpy_kj_per_mol": 479}
{"substituent": "methoxy", "molecule": "COc1ccc2ccc(CN)nc2c1", "product": "COc1[c]cc2ccc(CN)nc2c1 + [H]", "bond_dissociation_enthalpy_kj_per_mol": 479}
{"substituent": "trifluoromethyl", "molecule": "NCc1ccc2ccc(C(F)(F)F)cc2n1", "product": "NCc1ccc2c[c]c(C(F)(F)F)cc2n1 + [H]", "bond_dissociation_enthalpy_kj_per_mol": 479}
{"substituent": "carboxy", "molecule": "NCc1ccc2ccc(C(=O)O)cc2n1", "product": "NCc1ccc2c[c]c(C(=O)O)cc2n1 + [H]", "bond_dissociation_enthalpy_kj_per_mol": 480}
{"substituent": "methylsulfonyl", "molecule": "CS(=O)(=O)c1ccc2ccc(CN)nc2c1", "product": "CS(=O)(=O)c1[c]cc2ccc(CN)nc2c1 + [H]", "bond_dissociation_enthalpy_kj_per_mol": 480}
{"substituent": "chloro", "molecule": "NCc1ccc2ccc(Cl)cc2n1", "product": "NCc1ccc2c[c]c(Cl)cc2n1 + [H]", "bond_dissociation_enthalpy_kj_per_mol": 480}
{"substituent": "formyl", "molecule": "NCc1ccc2ccc(C=O)cc2n1", "product": "NCc1ccc2c[c]c(C=O)cc2n1 + [H]", "bond_dissociation_enthalpy_kj_per_mol": 481}
{"substituent": "cyano", "molecule": "N#Cc1ccc2ccc(CN)nc2c1", "product": "N#Cc1[c]cc2ccc(CN)nc2c1 + [H]", "bond_dissociation_enthalpy_kj_per_mol": 481}
{"substituent": "fluoro", "molecule": "NCc1ccc2ccc(F)cc2n1", "product": "NCc1ccc2c[c]c(F)cc2n1 + [H]", "bond_dissociation_enthalpy_kj_per_mol": 483}
{"substituent": "nitro", "molecule": "NCc1ccc2ccc([N+](=O)[O-])cc2n1", "product": "NCc1ccc2c[c]c([N+](=O)[O-])cc2n1 + [H]", "bond_dissociation_enthalpy_kj_per_mol": 485}